Calculated tautomeric equilibria (isolated molecules, 298.15 K, ±2 kJ/mol):

tautomer A	tautomer B	ΔH (A to B) (kJ/mol)	ΔG (A to B) (kJ/mol)
CCC1=NC2=CCC(O)=CC2=N1	CCc1nc2ccc(O)cc2[nH]1	-105.8	-105.3
CCC1=NC2=CC=C(O)CC2=N1	CCc1nc2ccc(O)cc2[nH]1	-116.5	-115.3
CCC1=NC2=CCC(=O)CC2=N1	CCc1nc2ccc(O)cc2[nH]1	-105.4	-103.0